# Calculated enthalpies of isomers (gas phase, 298.15 K, ±0.014 eV)

## C16H23N3O3S

isomer: relative enthalpy (eV)
O=C(N[C@H]1CO[C@@H]2CCCC[C@H]3SCOC[C@]23C1)c1cc[nH]n1: 0.021
O=C(N[C@H]1CO[C@H]2CCCC[C@@H]3SCOC[C@@]23C1)c1cc[nH]n1: 0.033
O=C(N[C@H]1CO[C@H]2CCCC[C@H]3SCOC[C@]32C1)c1cc[nH]n1: 0.042
O=C(N[C@H]1CO[C@H]2CCCC[C@H]3SCOC[C@@]32C1)c1cc[nH]n1: 0.000

## C13H12N4O4

O=C(O[C@H]1OCC[C@@H]1/N=C/c1ncon1)c1cccnc1: 0.000
O=C(O[C@H]1OCC[C@H]1/N=C/c1ncon1)c1cccnc1: 0.032
O=C(O[C@H]1OCC[C@@H]1/N=C\c1ncon1)c1cccnc1: 0.100
O=C(O[C@H]1OCC[C@H]1/N=C\c1ncon1)c1cccnc1: 0.103

## C8H13NO3

C=C(CO/C=C/CO)NC(C)=O: 0.026
C=C(CO/C=C\CO)NC(C)=O: 0.000

## C5H11NO2

CC(C)(CO)C(N)=O: 0.000
CON1CCOCC1: 3.065
CN1CCO[C@H](O)C1: 1.266
CCCOC(=O)CN: 0.445